Isomers, computed (gas phase, 298.15 K)

C10H17NO2 (±2 kJ/mol)

isomer: relative enthalpy (kJ/mol)
C=C[C@H](N/C=C/C(C)(C)C)C(=O)O: 0
C=C[C@H](O/C=C/C(N)=O)C(C)(C)C: 2
C=C[C@H](N/C=C\C(C)C)OC(C)=O: 10
CN(C)CC(=O)C(=O)CC1CCC1: 106
C=C[C@H](CC(C)=O)N/C=C\COC: 124
C=C[C@H](CC(C)=O)O/C=C/N(C)C: 146

C12H11F3O3 (±1.2 kJ/mol)

CC(=O)O/C=C(\O)Cc1ccc(C(F)(F)F)cc1: 0
CC(=O)O/C=C(/O)Cc1ccc(C(F)(F)F)cc1: 14